Computed conformers of CCO[C@](C)(CC(C)(C)CCl)[C@]12CCNC[C@@H]1CC[C@@H](C)C2 (isolated molecules, atoms numbered as in the SMILES, hydrogens last, machine-learned potential, ±0.1 kcal/mol)

| conformer | shape | ΔE (kcal/mol) |
| --- | --- | --- |
| 1 | C1-C2-O3-C4 179°; C2-O3-C4-C5 -10°; O3-C4-C6-C7 75°; C4-C6-C7-C8 -45°; C6-C7-C10-Cl11 175° | 0.00 |
| 2 | C1-C2-O3-C4 178°; C2-O3-C4-C5 -47°; O3-C4-C6-C7 42°; C4-C6-C7-C8 -76°; C6-C7-C10-Cl11 -86° | 4.88 |
| 3 | C1-C2-O3-C4 166°; C2-O3-C4-C5 -28°; O3-C4-C6-C7 74°; C4-C6-C7-C8 -168°; C6-C7-C10-Cl11 -175° | 5.74 |
| 4 | C1-C2-O3-C4 168°; C2-O3-C4-C5 -61°; O3-C4-C6-C7 37°; C4-C6-C7-C8 167°; C6-C7-C10-Cl11 -57° | 6.14 |
| 5 | C1-C2-O3-C4 -175°; C2-O3-C4-C5 -2°; O3-C4-C6-C7 61°; C4-C6-C7-C8 176°; C6-C7-C10-Cl11 -58° | 7.62 |